Reaction enthalpies from bond strengths, calculated (gas phase, 298.15 K, bond dissociation enthalpies in kJ/mol, ±1.9 kJ/mol)

NCCNC(=O)CS + hydrogen, [H][H] → CCNC(=O)CS + ammonia, N
Broken: C-N in NCCNC(=O)CS 363.0, H-H in hydrogen, [H][H] 435.4
Formed: C-H in CCNC(=O)CS 428.0, N-H in ammonia, N 448.6
ΔH = 798.4 - 876.6 = -78.2 kJ/mol